Calculated positions (Å) and forces (eV/Å, ±0.009), one bond to hydrogen stretched or pressed. Atoms in the order of the SMILES, hydrogens last

molecule,bond,relaxed length (Å),length (Å),"force on H, away from its neighbour (eV/Å)",energy above the relaxed shape (eV)
Nc1ccc(-c2cccnc2CCO)cc1,C15–H29,1.08,0.95,6.56,0.37

Nc1ccc(-c2cccnc2CCO)cc1:

N1: at (2.04, 2.38, 3.80); force (0.03, 0.02, 0.03)
C2: at (1.34, 1.67, 2.83); force (-0.01, -0.04, 0.01)
C3: at (0.98, 2.27, 1.63); force (0.03, 0.03, 0.03)
C4: at (0.24, 1.57, 0.69); force (-0.05, -0.01, -0.08)
C5: at (-0.17, 0.26, 0.92); force (0.06, 0.13, 0.03)
C6: at (-1.00, -0.49, -0.06); force (0.00, 0.01, 0.04)
C7: at (-2.19, -1.08, 0.35); force (0.01, -0.01, -0.02)
C8: at (-2.98, -1.77, -0.56); force (0.00, 0.01, 0.03)
C9: at (-2.55, -1.84, -1.87); force (-0.03, -0.02, -0.02)
N10: at (-1.40, -1.30, -2.29); force (0.02, 0.01, 0.00)
C11: at (-0.63, -0.64, -1.41); force (-0.01, -0.02, -0.03)
C12: at (0.67, -0.10, -1.96); force (0.02, -0.02, -0.01)
C13: at (1.21, -0.89, -3.14); force (-0.02, -0.02, 0.02)
O14: at (0.43, -0.71, -4.31); force (-0.03, 0.00, -0.02)
C15: at (0.18, -0.33, 2.13); force (1.74, 5.94, -1.20)
C16: at (0.93, 0.35, 3.07); force (0.02, 0.14, -0.07)
H17: at (2.57, 1.81, 4.45); force (-0.02, 0.01, -0.02)
H18: at (2.60, 3.14, 3.44); force (0.00, -0.01, 0.00)
H19: at (1.27, 3.29, 1.43); force (0.00, -0.02, 0.00)
H20: at (-0.04, 2.06, -0.24); force (0.01, 0.01, 0.01)
H21: at (-2.50, -0.98, 1.39); force (-0.01, 0.00, 0.00)
H22: at (-3.91, -2.23, -0.26); force (0.01, 0.00, 0.00)
H23: at (-3.13, -2.36, -2.62); force (0.01, 0.01, 0.01)
H24: at (1.41, -0.09, -1.16); force (0.00, 0.00, 0.01)
H25: at (0.53, 0.94, -2.28); force (0.00, 0.02, 0.00)
H26: at (1.27, -1.95, -2.88); force (0.00, 0.01, 0.00)
H27: at (2.21, -0.54, -3.38); force (0.01, 0.00, 0.00)
H28: at (-0.45, -1.00, -4.06); force (0.02, 0.00, 0.00)
H29: at (-0.08, -1.23, 2.31); force (-1.81, -6.18, 1.23)
H30: at (1.20, -0.13, 4.01); force (0.00, -0.02, 0.00)